# Vibrations, computed (gas phase, harmonic)

## O=C(O[C@H]1Cc2cnccc21)[C@H]1CN[C@@H]2CCCC[C@H]21, C16H20N2O2

Frequencies (harmonic, cm-1): 16, 31, 33, 73, 91, 105, 142, 181, 203, 212, 263, 269, 308, 327, 340, 362, 378, 424, 439, 471, 482, 520, 532, 584, 616, 645, 666, 693, 751, 796, 804, 808, 827, 853, 858, 861, 877, 894, 902, 932, 936, 948, 961, 981, 993, 1016, 1029, 1032, 1059, 1069, 1078, 1086, 1105, 1127, 1129, 1134, 1157, 1162, 1174, 1183, 1200, 1212, 1222, 1231, 1243, 1243, 1251, 1269, 1276, 1289, 1317, 1325, 1327, 1340, 1355, 1360, 1374, 1383, 1388, 1408, 1412, 1424, 1450, 1450, 1475, 1490, 1492, 1495, 1496, 1507, 1520, 1630, 1644, 1780, 2939, 3019, 3020, 3024, 3029, 3031, 3042, 3076, 3078, 3078, 3080, 3085, 3086, 3100, 3109, 3138, 3170, 3179, 3216, 3542
Zero-point energy: 899 kJ/mol
Entropy at 298.15 K (vibrations below 60 cm^-1 counted as 60): 543.7 J/(mol K)
Rotational constants (GHz): 0.590, 0.242, 0.200

## O=C(O[C@H]1Cc2cnccc21)[C@H]1CN[C@@H]2CCCC[C@@H]21, C16H20N2O2

Frequencies (harmonic, cm-1): 14, 20, 34, 70, 88, 107, 136, 168, 201, 207, 246, 283, 289, 309, 331, 360, 377, 420, 445, 471, 472, 532, 587, 612, 621, 651, 699, 720, 752, 768, 801, 809, 812, 831, 860, 865, 875, 886, 926, 930, 933, 949, 955, 968, 992, 1018, 1028, 1033, 1051, 1058, 1066, 1079, 1091, 1104, 1114, 1134, 1154, 1161, 1183, 1184, 1200, 1207, 1213, 1229, 1231, 1243, 1250, 1275, 1288, 1290, 1310, 1326, 1327, 1352, 1359, 1369, 1378, 1386, 1395, 1407, 1409, 1412, 1449, 1450, 1475, 1484, 1487, 1494, 1496, 1504, 1521, 1630, 1645, 1782, 2962, 3015, 3022, 3030, 3042, 3042, 3056, 3067, 3075, 3078, 3080, 3081, 3091, 3093, 3101, 3138, 3172, 3179, 3218, 3558
Zero-point energy: 898 kJ/mol
Entropy at 298.15 K (vibrations below 60 cm^-1 counted as 60): 546.7 J/(mol K)
Rotational constants (GHz): 0.615, 0.201, 0.185

## NNc1nnc(N)o1, C2H5N5O

Frequencies (harmonic, cm-1): 107, 190, 223, 251, 284, 367, 380, 523, 604, 645, 699, 738, 763, 826, 969, 979, 1013, 1069, 1162, 1210, 1317, 1370, 1430, 1523, 1616, 1657, 1708, 1734, 3462, 3560, 3570, 3593, 3676
Zero-point energy: 258 kJ/mol
Entropy at 298.15 K (vibrations below 60 cm^-1 counted as 60): 350.4 J/(mol K)
Rotational constants (GHz): 7.125, 1.357, 1.150

## NC(=O)C=C=Cc1ccco1, C8H7NO2

Frequencies (harmonic, cm-1): 41, 52, 53, 135, 148, 270, 308, 328, 380, 436, 539, 554, 604, 606, 639, 712, 752, 757, 808, 833, 881, 892, 899, 905, 946, 1032, 1084, 1102, 1105, 1186, 1226, 1275, 1295, 1371, 1402, 1428, 1544, 1621, 1632, 1760, 2001, 3168, 3184, 3260, 3271, 3294, 3602, 3739
Zero-point energy: 353 kJ/mol
Entropy at 298.15 K (vibrations below 60 cm^-1 counted as 60): 423.2 J/(mol K)
Rotational constants (GHz): 3.252, 0.488, 0.469

## CO[C@](O)(CC(C)C)C(C)(C)C, C10H22O2

Frequencies (harmonic, cm-1): 55, 67, 78, 154, 173, 199, 216, 231, 235, 244, 251, 259, 282, 307, 318, 339, 355, 373, 375, 396, 428, 441, 448, 511, 566, 590, 772, 821, 850, 873, 932, 952, 955, 963, 964, 977, 995, 1031, 1045, 1064, 1099, 1129, 1173, 1186, 1189, 1204, 1226, 1255, 1270, 1284, 1302, 1316, 1360, 1375, 1400, 1401, 1404, 1412, 1420, 1429, 1474, 1481, 1492, 1494, 1496, 1499, 1500, 1508, 1510, 1514, 1519, 1521, 1524, 1531, 3020, 3021, 3024, 3026, 3037, 3040, 3053, 3066, 3090, 3090, 3091, 3093, 3102, 3106, 3107, 3113, 3126, 3130, 3138, 3139, 3140, 3816
Zero-point energy: 817 kJ/mol
Entropy at 298.15 K (vibrations below 60 cm^-1 counted as 60): 498.9 J/(mol K)
Rotational constants (GHz): 1.267, 0.672, 0.582